# Computed bond dissociation enthalpies (gas phase, 298.15 K, some bonds left out, machine-learned potential, ±0.5 kcal/mol)

## CCc1ccc(C=O)o1

bond: radicals formed, bond dissociation enthalpy (kcal/mol)
C-C: [CH3] (methyl radical) + [CH2]c1ccc(C=O)o1, 73.8
C-C: [CH2]C (ethyl radical) + O=Cc1cc[c]o1, 112.3
C-C: CCc1cc[c]o1 + [CH]=O (formyl radical), 107.0
C-H: [CH2]Cc1ccc(C=O)o1 + [H] (hydrogen atom), 102.2
C-H: C[CH]c1ccc(C=O)o1 + [H] (hydrogen atom), 83.1
C-H: CCc1[c]cc(C=O)o1 + [H] (hydrogen atom), 120.1
C-H: CCc1c[c]c(C=O)o1 + [H] (hydrogen atom), 120.3
C-H: CCc1ccc([C]=O)o1 + [H] (hydrogen atom), 91.0

## NC(=O)C1CCCCO1

C-N: [NH2] (amino radical) + O=[C]C1CCCCO1, 102.4
C-C: N[C]=O + [CH]1CCCCO1, 86.5
N-H: [NH]C(=O)C1CCCCO1 + [H] (hydrogen atom), 116.0
C-H: NC(=O)C1[CH]CCCO1 + [H] (hydrogen atom), 100.5
C-H: NC(=O)C1C[CH]CCO1 + [H] (hydrogen atom), 99.3
C-H: NC(=O)C1CC[CH]CO1 + [H] (hydrogen atom), 100.4
C-H: NC(=O)C1CCC[CH]O1 + [H] (hydrogen atom), 96.7

## CCCC=CS(C)(=O)=O

C-C: [CH3] (methyl radical) + [CH2]CC=CS(C)(=O)=O, 90.3
C-C: [CH2]C (ethyl radical) + [CH2]C=CS(C)(=O)=O, 75.1
C-C: [CH2]CC + [CH]=CS(C)(=O)=O, 102.3
C-S: [CH]=CCCC + C[S](=O)=O, 82.2
C-S: CCCC=C[S](=O)=O + [CH3] (methyl radical), 73.6
C-H: [CH2]CCC=CS(C)(=O)=O + [H] (hydrogen atom), 101.6
C-H: C[CH]CC=CS(C)(=O)=O + [H] (hydrogen atom), 99.1
C-H: CC[CH]C=CS(C)(=O)=O + [H] (hydrogen atom), 85.5
C-H: CCC[C]=CS(C)(=O)=O + [H] (hydrogen atom), 106.9
C-H: CCCC=[C]S(C)(=O)=O + [H] (hydrogen atom), 111.7
C-H: [CH2]S(=O)(=O)C=CCCC + [H] (hydrogen atom), 104.2

## CCC(Br)[N+](=O)[O-]

C-C: [CH3] (methyl radical) + [CH2]C(Br)[N+](=O)[O-], 89.9
C-C: [CH2]C (ethyl radical) + O=[N+]([O-])[CH]Br, 88.2
C-Br: CC[CH][N+](=O)[O-] + [Br] (bromine atom), 62.8
C-H: [CH2]CC(Br)[N+](=O)[O-] + [H] (hydrogen atom), 102.2
C-H: C[CH]C(Br)[N+](=O)[O-] + [H] (hydrogen atom), 97.4
C-H: CC[C](Br)[N+](=O)[O-] + [H] (hydrogen atom), 94.3
C-N: CC[CH]Br + O=[N+][O-], 55.9